Calculated reaction enthalpies from bond strengths (isolated molecules, 298.15 K, bond dissociation enthalpies in kJ/mol, ±3 kJ/mol)

CC(=O)Oc1cc(C#N)cc([N+](=O)[O-])c1 + hydrogen peroxide, OO -> N#Cc1cc(O)cc([N+](=O)[O-])c1 + peracetic acid, CC(=O)OO: ΔH -35.3 kJ/mol
  broken: C-O in CC(=O)Oc1cc(C#N)cc([N+](=O)[O-])c1 417.9, O-O in hydrogen peroxide, OO 209.5
  formed: C-O in N#Cc1cc(O)cc([N+](=O)[O-])c1 471.1, O-O in peracetic acid, CC(=O)OO 191.6